Enthalpies of isomers (calculated, isolated molecules, 298.15 K, ±1 kJ/mol):

C7H8N2O:

isomer,enthalpy above the lowest of these (kJ/mol)
C#CC/C=C/C=N\C(N)=O,14.6
C#CC/C=C\C=N\C(N)=O,10.9
C#CC/C=C/C=N/C(N)=O,0.0

C15H20N2O2:

isomer,enthalpy above the lowest of these (kJ/mol)
CC(=O)[C@H]1CNCc2cc(C[C@@H]3CCCO3)ncc21,4.3
CC(=O)[C@H]1CNCc2cc(C[C@H]3CCCO3)ncc21,0.0